Molecules relaxed and distorted: calculated positions (Å); atoms in the order of the SMILES, hydrogens last

C#C/C=C/C=N\CC#N

Relaxed:
C1: at (3.410, -0.324, 1.734)
C2: at (2.304, -0.674, 1.401)
C3: at (1.005, -1.107, 1.025)
C4: at (0.200, -0.417, 0.196)
C5: at (-1.121, -0.935, -0.133)
N6: at (-1.998, -0.445, -0.924)
C7: at (-1.664, 0.791, -1.633)
C8: at (-1.615, 1.953, -0.739)
N9: at (-1.562, 2.857, -0.020)
H10: at (4.380, -0.005, 2.026)
H11: at (0.660, -2.046, 1.443)
H12: at (0.537, 0.527, -0.209)
H13: at (-1.397, -1.864, 0.362)
H14: at (-0.706, 0.718, -2.154)
H15: at (-2.434, 0.972, -2.379)

6.6 kcal/mol higher:
C1: at (3.396, -0.336, 1.741)
C2: at (2.297, -0.650, 1.391)
C3: at (0.996, -1.104, 1.025)
C4: at (0.191, -0.446, 0.231)
C5: at (-1.131, -0.974, -0.103)
N6: at (-1.989, -0.466, -0.913)
C7: at (-1.662, 0.785, -1.644)
C8: at (-1.612, 1.954, -0.736)
N9: at (-1.537, 2.842, -0.037)
H10: at (4.382, -0.009, 2.030)
H11: at (0.661, -2.095, 1.412)
H12: at (0.536, 0.523, -0.235)
H13: at (-1.383, -1.855, 0.348)
H14: at (-0.676, 0.723, -2.172)
H15: at (-2.446, 0.954, -2.419)

C=C[C@H]1CC[C@@H]1[N+](=O)[O-]

Relaxed:
C1: at (0.112, -1.191, 2.500)
C2: at (0.680, -0.591, 1.455)
C3: at (-0.077, 0.165, 0.425)
C4: at (0.373, 1.593, 0.016)
C5: at (-0.039, 1.258, -1.435)
C6: at (0.111, -0.219, -1.059)
N7: at (-0.886, -1.177, -1.612)
O8: at (-2.064, -0.858, -1.550)
O9: at (-0.464, -2.226, -2.074)
H10: at (-0.958, -1.155, 2.650)
H11: at (0.699, -1.731, 3.228)
H12: at (1.756, -0.642, 1.325)
H13: at (-1.145, 0.167, 0.643)
H14: at (-0.123, 2.424, 0.508)
H15: at (1.452, 1.704, 0.114)
H16: at (0.573, 1.627, -2.253)
H17: at (-1.087, 1.490, -1.609)
H18: at (1.088, -0.640, -1.273)

8.1 kcal/mol higher:
C1: at (0.112, -1.191, 2.500)
C2: at (0.680, -0.591, 1.455)
C3: at (-0.077, 0.165, 0.425)
C4: at (0.373, 1.593, 0.016)
C5: at (-0.039, 1.258, -1.435)
C6: at (0.111, -0.219, -1.059)
N7: at (-0.886, -1.177, -1.612)
O8: at (-2.182, -0.826, -1.544)
O9: at (-0.464, -2.226, -2.074)
H10: at (-0.958, -1.155, 2.650)
H11: at (0.699, -1.731, 3.228)
H12: at (1.756, -0.642, 1.325)
H13: at (-1.145, 0.167, 0.643)
H14: at (-0.123, 2.424, 0.508)
H15: at (1.452, 1.704, 0.114)
H16: at (0.573, 1.627, -2.253)
H17: at (-1.087, 1.490, -1.609)
H18: at (1.088, -0.640, -1.273)

CC(=O)OCC(=O)OC(=O)CCCO

48.8 kcal/mol higher:
C1: at (-0.828, 4.386, 0.106)
C2: at (-1.306, 2.973, 0.203)
O3: at (-1.242, 2.265, 1.173)
O4: at (-1.825, 2.549, -0.975)
C5: at (-2.214, 1.190, -0.960)
C6: at (-1.009, 0.287, -0.837)
O7: at (0.129, 0.610, -1.003)
O8: at (-1.419, -0.976, -0.561)
C9: at (-0.482, -1.916, -0.112)
O10: at (-0.587, -3.031, -0.528)
C11: at (0.556, -1.775, 0.846)
C12: at (1.949, -1.525, 0.516)
C13: at (2.360, -2.837, -0.136)
O14: at (1.988, -3.970, 0.630)
H15: at (-0.647, 4.774, 1.101)
H16: at (-1.554, 4.998, -0.423)
H17: at (0.100, 4.395, -0.464)
H18: at (-2.900, 0.980, -0.142)
H19: at (-2.709, 0.999, -1.910)
H20: at (0.227, -0.485, 1.320)
H21: at (0.338, -2.191, 1.767)
H22: at (2.548, -1.366, 1.412)
H23: at (2.151, -0.704, -0.173)
H24: at (3.444, -2.864, -0.229)
H25: at (1.942, -2.908, -1.143)
H26: at (1.069, -4.156, 0.414)

Relaxed:
C1: at (-0.828, 4.386, 0.106)
C2: at (-1.306, 2.973, 0.203)
O3: at (-1.242, 2.265, 1.173)
O4: at (-1.825, 2.549, -0.975)
C5: at (-2.214, 1.190, -0.960)
C6: at (-1.009, 0.287, -0.837)
O7: at (0.129, 0.610, -1.003)
O8: at (-1.419, -0.976, -0.561)
C9: at (-0.482, -1.916, -0.112)
O10: at (-0.587, -3.031, -0.528)
C11: at (0.480, -1.477, 0.955)
C12: at (1.949, -1.525, 0.516)
C13: at (2.360, -2.837, -0.136)
O14: at (1.988, -3.970, 0.630)
H15: at (-0.647, 4.774, 1.101)
H16: at (-1.554, 4.998, -0.423)
H17: at (0.100, 4.395, -0.464)
H18: at (-2.900, 0.980, -0.142)
H19: at (-2.709, 0.999, -1.910)
H20: at (0.227, -0.485, 1.320)
H21: at (0.338, -2.191, 1.767)
H22: at (2.548, -1.366, 1.412)
H23: at (2.151, -0.704, -0.173)
H24: at (3.444, -2.864, -0.229)
H25: at (1.942, -2.908, -1.143)
H26: at (1.069, -4.156, 0.414)